## Heats of reaction, calculated (gas phase, 298.15 K, ±0.8 kcal/mol)

reaction	reaction enthalpy (kcal/mol)
CC(=O)c1cc(N)nc(-c2ccccc2)n1 + [H][H] (hydrogen) ⇌ CC(O)c1cc(N)nc(-c2ccccc2)n1	-15.0